**Reaction enthalpies from bond strengths, calculated (gas phase, 298.15 K, bond dissociation enthalpies in kcal/mol, ±0.5 kcal/mol)**

CNC(=O)C(N)C(C)C + ammonia, N -> CNC(N)=O + CC(C)CN; broken C-C in CNC(=O)C(N)C(C)C 83.1, N-H in ammonia, N 107.2; formed C-N in CNC(N)=O 96.5, C-H in CC(C)CN 92.3; ΔH 190.3 - 188.8 = 1.5 kcal/mol

CNC(=O)C(N)C(F)F + ammonia, N -> CNC(=O)C(N)N + FCF; broken C-C in CNC(=O)C(N)C(F)F 80.2, N-H in ammonia, N 107.2; formed C-N in CNC(=O)C(N)N 74.6, C-H in FCF 101.6; ΔH 187.4 - 176.2 = 11.2 kcal/mol